## Bond strengths of CSC(O)(O)CC1CC1 (calculated, isolated molecules, 298.15 K, some bonds left out, ±0.02 eV)

{"bond": "C-S", "radicals_formed": "C[S] + O[C](O)CC1CC1", "bond_dissociation_enthalpy_ev": 3.106}
{"bond": "C-S", "radicals_formed": "methyl radical ([CH3]) + OC(O)([S])CC1CC1", "bond_dissociation_enthalpy_ev": 3.275}
{"bond": "C-C", "radicals_formed": "CS[C](O)O + [CH2]C1CC1", "bond_dissociation_enthalpy_ev": 3.653}
{"bond": "C-H", "radicals_formed": "[CH2]SC(O)(O)CC1CC1 + hydrogen atom ([H])", "bond_dissociation_enthalpy_ev": 4.075}
{"bond": "C-O", "radicals_formed": "CS[C](O)CC1CC1 + hydroxyl radical ([OH])", "bond_dissociation_enthalpy_ev": 4.178}
{"bond": "C-H", "radicals_formed": "CSC(O)(O)[CH]C1CC1 + hydrogen atom ([H])", "bond_dissociation_enthalpy_ev": 4.183}
{"bond": "C-C", "radicals_formed": "[CH2]C(O)(O)SC + [CH]1CC1", "bond_dissociation_enthalpy_ev": 4.310}
{"bond": "C-H", "radicals_formed": "CSC(O)(O)C[C]1CC1 + hydrogen atom ([H])", "bond_dissociation_enthalpy_ev": 4.650}
{"bond": "C-H", "radicals_formed": "CSC(O)(O)CC1[CH]C1 + hydrogen atom ([H])", "bond_dissociation_enthalpy_ev": 4.723}